**Calculated bond dissociation enthalpies of CC1(F)CCC2CC2C1 (isolated molecules, 298.15 K, from a machine-learned potential, ±0.5 kcal/mol)**

| bond | radicals formed | bond dissociation enthalpy (kcal/mol) |
| --- | --- | --- |
| C-C | [CH3] + F[C]1CCC2CC2C1 | 91.0 |
| C-F | C[C]1CCC2CC2C1 + [F] | 115.7 |
| C-H | [CH2]C1(F)CCC2CC2C1 + [H] | 103.3 |
| C-H | CC1(F)[CH]CC2CC2C1 + [H] | 99.9 |
| C-H | CC1(F)C[CH]C2CC2C1 + [H] | 95.7 |
| C-H | CC1(F)CC[C]2CC2C1 + [H] | 105.6 |
| C-H | CC1(F)CCC2[CH]C2C1 + [H] | 108.1 |
| C-H | CC1(F)CCC2C[C]2C1 + [H] | 105.7 |
| C-H | CC1(F)[CH]C2CC2CC1 + [H] | 95.2 |